Calculated electron affinities of radicals (isolated molecules, 298.15 K, machine-learned potential, ±0.5 kcal/mol):

radical: anion | electron affinity (kcal/mol)
CC(=O)Nc1cc(C[NH])[nH]n1: CC(=O)Nc1cc(C[NH-])[nH]n1 | 36.6
[CH2]C(=O)Nc1cc(CN)[nH]n1: [CH2-]C(=O)Nc1cc(CN)[nH]n1 | 39.4
CN1CCC(C=O)[CH]C1=O: CN1CCC(C=O)[CH-]C1=O | 42.5
CN1CC[C](C=O)CC1=O: CN1CC[C-](C=O)CC1=O | 45.8
[CH2]C(=O)Nc1cc2ccc(C=C)cc2o1: C=Cc1ccc2cc(NC([CH2-])=O)oc2c1 | 52.3
CC(=O)[N]c1cc(CN)[nH]n1: CC(=O)[N-]c1cc(CN)[nH]n1 | 57.6
C=Cc1ccc2cc([N]C(C)=O)oc2c1: C=Cc1ccc2cc([N-]C(C)=O)oc2c1 | 64.1
CC(=O)NC1=N[N]C(CN)=C1: CC(=O)Nc1cc(CN)[n-]n1 | 67.3
CSc1ccc2cccc(C([O])=O)c2c1: CSc1ccc2cccc(C(=O)[O-])c2c1 | 86.3